# Computed geometry and vibrations of CC[C@@H](C1CCCCC1)[C@H]1CCCC[C@@H]1CSC1CCCCC1, C22H40S (isolated molecules, Å, at the energy minimum)

63
CC[C@@H](C1CCCCC1)[C@H]1CCCC[C@@H]1CSC1CCCCC1
C 3.425 -0.570 -0.311
H -0.701 -3.405 0.970
H -0.628 -2.746 2.590
H -1.168 3.299 1.275
H -3.576 3.903 0.996
C -1.536 2.560 -2.081
S 0.848 2.745 -0.621
H 4.777 -1.641 -1.606
H 1.847 0.480 0.665
H 3.940 -0.883 0.597
H -4.798 3.063 -1.020
H 0.128 -0.011 -1.165
C -2.796 -0.791 1.796
C 1.507 1.480 -1.736
C 1.274 -1.575 0.690
H 2.352 -4.081 1.404
H 0.404 -0.190 2.805
H 1.266 -2.426 -0.002
H -0.227 0.813 1.525
H 1.011 -0.579 -3.384
H -2.809 -0.244 0.850
H 2.578 1.681 -1.755
H 3.864 0.396 -0.577
H 3.335 -2.545 -1.185
H 3.178 -1.809 -3.532
C 1.929 -0.367 -0.024
H -2.948 -2.890 2.298
C -0.199 -1.298 1.045
C -3.112 3.178 0.325
C 1.515 -0.928 -2.479
C -0.938 2.432 -0.687
H -2.870 -2.575 0.578
C -2.462 -2.270 1.543
C -0.374 -0.138 2.040
C -3.043 2.316 -2.037
H 1.089 -1.908 -2.245
H 3.463 -3.513 2.648
H 1.381 -2.231 2.751
H -3.467 2.419 -3.037
H 3.441 -0.143 -3.055
C -1.755 -0.163 2.716
H -1.064 1.852 -2.765
H 1.134 1.667 -2.745
C 1.205 0.036 -1.326
H -1.120 1.418 -0.319
H -3.230 1.285 -1.719
H -1.329 3.564 -2.461
C 3.009 -1.092 -2.726
C -0.945 -2.525 1.569
H -2.050 0.847 3.005
C -3.728 3.272 -1.067
H -3.796 -0.699 2.219
H 3.715 -3.060 0.965
H -0.715 -1.027 0.120
C 2.073 -2.005 1.939
C -1.603 3.408 0.280
H -1.709 -0.747 3.638
H -1.396 4.429 -0.054
H 2.679 -1.169 2.296
H -3.310 2.186 0.743
H -3.620 4.296 -1.439
C 3.701 -1.549 -1.448
C 2.955 -3.230 1.726

Harmonic vibrations (cm^-1): 19, 25, 40, 44, 63, 84, 91, 99, 126, 132, 154, 158, 168, 196, 221, 224, 241, 257, 268, 286, 307, 317, 321, 339, 351, 371, 391, 415, 434, 440, 446, 472, 476, 501, 505, 524, 534, 623, 663, 748, 757, 773, 774, 792, 800, 803, 814, 841, 852, 857, 865, 868, 882, 904, 906, 909, 912, 915, 930, 939, 941, 969, 995, 1009, 1027, 1036, 1045, 1050, 1056, 1058, 1068, 1072, 1073, 1089, 1094, 1103, 1117, 1120, 1124, 1127, 1143, 1148, 1157, 1160, 1174, 1190, 1206, 1213, 1222, 1236, 1258, 1263, 1269, 1283, 1290, 1291, 1296, 1297, 1303, 1304, 1314, 1321, 1332, 1333, 1338, 1346, 1356, 1365, 1367, 1369, 1370, 1374, 1378, 1380, 1381, 1384, 1386, 1388, 1391, 1397, 1399, 1402, 1406, 1414, 1429, 1470, 1485, 1489, 1490, 1490, 1492, 1493, 1495, 1497, 1497, 1502, 1507, 1507, 1508, 1509, 1516, 1517, 1521, 2992, 3012, 3013, 3017, 3018, 3019, 3022, 3022, 3024, 3024, 3024, 3025, 3028, 3029, 3033, 3033, 3034, 3037, 3038, 3043, 3046, 3058, 3062, 3067, 3070, 3072, 3073, 3074, 3075, 3077, 3078, 3079, 3080, 3083, 3086, 3088, 3092, 3102, 3103, 3122
Zero-point energy: 1546 kJ/mol
Entropy at 298.15 K (vibrations below 60 cm^-1 counted as 60): 673.1 J/(mol K)
Rotational constants (GHz): 0.294, 0.187, 0.136